Calculated conformers (gas phase, atoms numbered as in the SMILES, hydrogens last, ±0.004 eV)

C=Cc1cc2cccc(C(F)(F)F)c2[nH]1

conformer,shape,relative energy (eV)
1,C1-C2-C3-C4 -180°; C8-C9-C10-F11 -59°,0.000
2,C1-C2-C3-C4 0°; C8-C9-C10-F11 -61°,0.061

C#Cc1cccc(NC(C)=O)c1C(C)=O

conformer,shape,relative energy (eV)
1,C6-C7-N8-C9 15°; C7-N8-C9-C10 -177°; C7-C12-C13-C14 147°; hydrogen bond N8-H···O15 1.82 Å,0.000
2,C6-C7-N8-C9 -18°; C7-N8-C9-C10 -177°; C7-C12-C13-C14 -146°; hydrogen bond N8-H···O15 1.82 Å,0.001
3,C6-C7-N8-C9 -131°; C7-N8-C9-C10 176°; C7-C12-C13-C14 -126°,0.175
4,C6-C7-N8-C9 -42°; C7-N8-C9-C10 -3°; C7-C12-C13-C14 -138°; hydrogen bond N8-H···O15 2.00 Å,0.214

C[C@H]1C[C@H](O)C[C@@H](S(=O)(=O)c2cccc(Cl)c2CO)N1/C=N\O

conformer,shape,relative energy (eV)
1,C3-C4-O5-H31 169°; C6-C7-S8-O9 33°; C7-S8-C11-C12 110°; C15-C17-C18-O19 -83°; C17-C18-O19-H40 154°,0.000
2,C3-C4-O5-H31 61°; C6-C7-S8-O9 -174°; C7-S8-C11-C12 -90°; C15-C17-C18-O19 -96°; C17-C18-O19-H40 -79°; hydrogen bond O19-H···O9 2.04 Å,0.022
3,C3-C4-O5-H31 -60°; C6-C7-S8-O9 -62°; C7-S8-C11-C12 -101°; C15-C17-C18-O19 -73°; C17-C18-O19-H40 70°,0.051
4,C3-C4-O5-H31 -67°; C6-C7-S8-O9 122°; C7-S8-C11-C12 -116°; C15-C17-C18-O19 82°; C17-C18-O19-H40 -69°,0.117